**Conformers of CC(C)n1nc2ccccc2c1NO, computed (gas phase, atoms numbered as in the SMILES, hydrogens last, ±0.4 kJ/mol)**

conformer	shape	energy above the lowest (kJ/mol)
1	C1-C2-N4-N5 70°; C11-C12-N13-O14 -92°; C12-N13-O14-H27 -129°	0.0
2	C1-C2-N4-N5 -125°; C11-C12-N13-O14 73°; C12-N13-O14-H27 119°	8.1